Calculated enthalpies of isomers of C12H23N (gas phase, 298.15 K, from a machine-learned potential, ±1 kJ/mol)

isomer: enthalpy above the lowest of these (kJ/mol)
CNC1CC[C@@H]2CCCC[C@H]2CC1: 0
CN[C@H]1CC[C@H]2CCCC[C@H]2CC1: 3
CN[C@@H]1CC[C@H]2CCCC[C@H]2CC1: 6